Calculated geometry (isolated molecules, Å, at the energy minimum):

23
C11H8FNO2
H -1.10 -0.31 1.97
H -1.33 1.80 0.83
C -1.62 -2.16 -1.38
H -1.78 1.87 -0.89
C 1.36 1.52 0.56
C -1.58 -2.85 -0.18
H 2.96 2.49 -0.47
H 2.92 0.76 -0.69
C 3.76 1.38 1.13
H -1.75 -2.70 -2.31
C -1.26 -0.83 1.04
C -1.48 -0.78 -1.36
O 1.04 1.38 1.71
H -1.50 -0.23 -2.29
C 2.79 1.55 0.06
C 0.30 1.71 -0.54
H -1.37 -2.79 1.94
F -1.71 -4.19 -0.20
C -1.30 -0.10 -0.15
O 0.65 2.07 -1.64
C -1.13 1.40 -0.16
N 4.53 1.24 1.98
C -1.40 -2.21 1.03
SMILES: N#CCC(=O)C(=O)Cc1ccc(F)cc1

29
C9H11F3NO3PS
H -0.40 1.87 1.07
H -3.78 0.95 2.08
H 1.83 2.32 0.10
C -2.83 1.18 1.60
C -0.99 0.50 -0.48
C 0.67 0.12 -2.21
H 4.44 -0.51 -2.26
N 4.06 0.10 -1.55
C -0.84 -2.48 2.49
C 1.15 1.63 -0.38
F -1.84 -3.06 3.18
O -1.23 -1.35 1.90
H -3.20 -1.84 1.46
C 1.53 0.99 -1.55
F -0.40 -3.40 1.62
H -2.02 -2.22 0.19
O 3.07 1.04 -3.62
F 0.14 -2.20 3.33
H -2.86 2.23 1.29
C -2.30 -1.49 0.95
H -2.03 1.04 2.32
H -1.28 -0.76 -2.20
C -0.11 1.38 0.16
H 4.76 0.47 -0.93
P -2.67 0.12 0.12
H 0.98 -0.34 -3.13
S 3.14 1.29 -2.21
C -0.59 -0.11 -1.68
O 3.60 2.53 -1.68
SMILES: C[P@](COC(F)(F)F)c1ccc(S(N)(=O)=O)cc1

21
C6H11NO3
O -0.49 -2.57 1.28
C 0.06 -1.53 1.56
H 0.60 -0.56 3.37
H 1.96 -1.00 2.34
H -2.67 0.12 0.49
H 2.24 2.13 -2.47
H 0.56 2.72 -2.59
C 1.00 -1.33 2.71
N -2.32 -0.65 -0.06
H -2.50 -1.51 0.43
H 1.11 -2.27 3.25
H 1.40 2.78 -1.05
H -1.30 0.77 -1.99
C 0.78 0.82 -1.61
C -0.94 -0.52 -0.34
H -0.59 -1.39 -0.87
H -0.88 1.62 -0.51
O 1.47 -0.17 -1.73
C 1.28 2.20 -1.96
C -0.65 0.74 -1.12
O -0.10 -0.39 0.86
SMILES: CC(=O)C[C@H](N)OC(C)=O